Calculated positions (Å) and forces (eV/Å, ±0.009), distorted molecules. Atoms in the order of the SMILES, hydrogens last

Cc1ccc(CC(F)=C=O)cc1

Energy above the relaxed shape: 0.333 eV

21
positions, forces
C 2.625 2.275 -0.417 1.382 0.190 -0.935
C 1.444 1.368 -0.342 0.738 0.377 -0.777
C 0.952 0.728 -1.474 0.553 0.364 0.009
C -0.154 -0.081 -1.376 -0.890 -0.713 -2.149
C -0.847 -0.293 -0.208 1.434 0.625 1.041
C -2.012 -1.204 -0.100 0.057 0.460 1.637
C -1.683 -2.465 0.603 -1.560 -0.692 2.567
F -0.782 -3.318 0.084 0.158 -0.021 -0.238
C -2.310 -2.849 1.759 1.619 0.715 -2.495
O -2.789 -3.135 2.776 -0.393 -0.135 0.529
C -0.285 0.309 0.924 -0.843 0.168 1.506
C 0.823 1.158 0.860 -0.501 -0.302 1.282
H 3.245 2.219 0.489 -0.344 0.163 -0.209
H 2.346 3.319 -0.613 -0.068 -0.219 0.314
H 3.311 2.016 -1.271 -0.716 0.027 0.742
H 1.453 0.860 -2.433 -0.160 -0.034 0.255
H -0.517 -0.537 -2.318 0.159 0.159 0.706
H -2.812 -0.689 0.466 0.217 -0.389 -0.280
H -2.358 -1.418 -1.057 -0.858 -0.383 -1.790
H -0.765 0.150 1.924 0.449 0.086 -1.003
H 1.225 1.640 1.776 -0.433 -0.448 -0.709

CC(C)(C)[C@H]1C=C1B(O)O

Energy above the relaxed shape: 1.343 eV

23
positions, forces
C -1.861 -0.595 0.054 -0.423 -0.035 0.925
C -0.427 -0.940 -0.416 -3.365 4.482 -2.749
C -0.365 -2.283 -0.881 0.594 -4.790 -2.200
C -0.251 0.042 -1.622 3.790 -1.629 0.009
C 0.503 -0.632 0.610 1.387 -0.612 4.515
C 1.875 -0.147 0.441 1.097 0.971 -0.295
C 1.042 0.776 0.916 0.412 -0.510 -0.118
B 0.742 2.277 1.384 4.403 -2.369 -0.996
O -0.490 2.693 1.321 -1.571 0.904 0.356
O 1.876 3.062 1.661 -3.064 0.825 0.233
H -2.117 -1.290 0.857 -0.208 0.253 0.240
H -2.059 0.455 0.368 0.837 -0.656 0.162
H -2.614 -0.723 -0.706 -0.020 -0.497 -0.650
H -0.540 -3.026 -0.028 0.258 0.823 -1.172
H 0.674 -2.531 -1.371 -1.747 0.400 1.044
H -1.134 -2.521 -1.726 1.174 0.453 1.576
H -0.902 -0.160 -2.419 -1.163 -0.314 -0.867
H -0.235 1.079 -1.388 -0.330 0.796 0.520
H 0.814 -0.163 -2.043 -1.513 0.380 0.446
H 0.340 -1.306 1.547 0.158 1.007 -1.425
H 2.904 -0.392 0.065 -1.293 0.336 0.503
H -0.516 3.601 1.600 -0.428 0.748 0.106
H 2.709 2.653 1.583 1.014 -0.967 -0.162